Reaction enthalpies from bond strengths (computed, isolated molecules, 298.15 K, bond dissociation enthalpies in kcal/mol, ±0.6 kcal/mol)

CC(C)c1ccc2nc(Br)[nH]c2c1 + N (ammonia) -> Nc1ccc2nc(Br)[nH]c2c1 + CCC (propane)
Broken: C-C in CC(C)c1ccc2nc(Br)[nH]c2c1 101.1, N-H in N (ammonia) 107.2
Formed: C-N in Nc1ccc2nc(Br)[nH]c2c1 103.6, C-H in CCC (propane) 98.4
ΔH = 208.3 - 202.0 = 6.3 kcal/mol

CC(=O)Nc1ncccc1S + CCl (chloromethane) -> C (methane) + CC(=O)Nc1ncc(Cl)cc1S
Broken: H-C in CC(=O)Nc1ncccc1S 114.1, C-Cl in CCl (chloromethane) 83.6
Formed: H-C in C (methane) 104.7, C-Cl in CC(=O)Nc1ncc(Cl)cc1S 96.9
ΔH = 197.7 - 201.6 = -3.9 kcal/mol